Reaction thermochemistry (computed, gas phase, 298.15 K, from a machine-learned potential, ±0.8 kcal/mol)

reaction                                                                     type                                             ΔH (kcal/mol)
CCc1ccc(N(C)C)cn1 + ClCl = CCc1ccc(N(C)CCl)cn1 + Cl                          chlorination of a saturated carbon               -33.2
CCc1ccc(N(C)C)nc1 + O[N+](=O)[O-] = CCc1cnc(N(C)C)c([N+](=O)[O-])c1 + O      nitration of the aromatic ring with nitric acid  -25.1
CCc1ccc(N)cn1 + ClCl = Nc1ccc(CCCl)nc1 + Cl                                  chlorination of a saturated carbon               -29.5
CCc1ccc(NC(C)=O)cn1 + O[N+](=O)[O-] = CCc1ccc(NC(C)=O)c([N+](=O)[O-])n1 + O  nitration of the aromatic ring with nitric acid  -30.2